**Computed geometry and vibrations (isolated molecules, Å, at the energy minimum)**

C#CCOCC(N)=O, C5H7NO2:

Frequencies (harmonic, cm-1): 28, 62, 119, 197, 211, 272, 315, 344, 469, 531, 546, 614, 647, 677, 687, 896, 930, 994, 1041, 1060, 1110, 1158, 1262, 1303, 1374, 1399, 1426, 1493, 1500, 1613, 1776, 2175, 3021, 3028, 3077, 3117, 3461, 3608, 3752
Zero-point energy: 306.8 kJ/mol
Entropy at 298.15 K (vibrations below 60 cm^-1 counted as 60): 389.8 J/(mol K)
Rotational constants (GHz): 4.637, 1.015, 0.928

15
C5H7NO2
H -0.302 0.875 0.881
H -0.649 0.184 -2.295
C 2.634 0.283 1.734
C 0.998 -1.351 0.397
H -1.449 -0.477 0.891
O 0.116 -0.654 -0.459
H 1.573 -2.019 -0.239
C 1.903 -0.460 1.131
N -1.418 0.761 -2.010
C -1.712 0.900 -0.701
H 0.431 -1.959 1.109
H -1.974 1.254 -2.683
C -0.813 0.142 0.252
O -2.621 1.583 -0.270
H 3.283 0.937 2.262

C#CCOCC=C, C6H8O:

Frequencies (harmonic, cm-1): 40, 89, 148, 206, 316, 321, 404, 437, 583, 638, 668, 678, 912, 930, 955, 960, 983, 1023, 1053, 1132, 1189, 1289, 1315, 1327, 1381, 1401, 1462, 1492, 1504, 1692, 2170, 3028, 3033, 3106, 3116, 3142, 3162, 3236, 3462
Zero-point energy: 322.9 kJ/mol
Entropy at 298.15 K (vibrations below 60 cm^-1 counted as 60): 365.1 J/(mol K)
Rotational constants (GHz): 4.182, 1.791, 1.468

15
C6H8O
H -0.994 -1.116 -0.636
C -1.533 -0.224 -0.306
H 0.684 2.096 -0.846
C -1.618 -0.205 2.366
H 2.648 -1.539 -0.834
H 1.989 -0.773 0.714
H -1.656 -0.193 3.427
O -0.951 0.946 -0.843
H -2.543 -0.265 -0.709
C 1.294 0.060 -1.088
C -1.588 -0.216 1.161
C 0.416 1.108 -0.478
H 1.316 0.018 -2.171
C 2.014 -0.798 -0.368
H 0.521 1.101 0.610